# Calculated conformers (gas phase, atoms numbered as in the SMILES, hydrogens last, machine-learned potential, ±0.1 kcal/mol)

## CO[C@]1(C)C[C@H](/N=C(\c2nnn[nH]2)C(F)(F)F)C[C@H](SC)C1

conformer: shape | relative energy (kcal/mol)
1: C1-O2-C3-C4 -58°; C5-C6-N7-C8 146°; N7-C8-C9-N10 28°; N7-C8-C14-F15 -122°; C18-C19-S20-C21 68°; O2 on C3 equatorial; C4 on C3 axial; N7 on C6 equatorial; S20 on C19 equatorial | 0.00
2: C1-O2-C3-C4 59°; C5-C6-N7-C8 148°; N7-C8-C9-N10 26°; N7-C8-C14-F15 2°; C18-C19-S20-C21 69°; O2 on C3 equatorial; C4 on C3 axial; N7 on C6 equatorial; S20 on C19 equatorial | 0.17
3: C1-O2-C3-C4 57°; C5-C6-N7-C8 144°; N7-C8-C9-N10 25°; N7-C8-C14-F15 -122°; C18-C19-S20-C21 169°; O2 on C3 equatorial; C4 on C3 axial; N7 on C6 equatorial; S20 on C19 equatorial | 0.78
4: C1-O2-C3-C4 -60°; C5-C6-N7-C8 145°; N7-C8-C9-N10 26°; N7-C8-C14-F15 1°; C18-C19-S20-C21 170°; O2 on C3 equatorial; C4 on C3 axial; N7 on C6 equatorial; S20 on C19 equatorial | 0.81
5: C1-O2-C3-C4 57°; C5-C6-N7-C8 145°; N7-C8-C9-N10 26°; N7-C8-C14-F15 122°; C18-C19-S20-C21 -67°; O2 on C3 equatorial; C4 on C3 axial; N7 on C6 equatorial; S20 on C19 equatorial | 1.01

## CO[C@]1(C)C[C@H](NS(=O)(=O)c2ccc3cccnc3c2)OCN1

1: C1-O2-C3-C4 -58°; C5-C6-N7-S8 111°; C6-N7-S8-O9 -179°; N7-S8-C11-C12 93°; O2 on C3 axial; C4 on C3 equatorial; N7 on C6 axial; hydrogen bond N7-H···O2 2.03 Å | 0.00
2: C1-O2-C3-C4 48°; C5-C6-N7-S8 106°; C6-N7-S8-O9 -179°; N7-S8-C11-C12 93°; O2 on C3 axial; C4 on C3 equatorial; N7 on C6 axial; hydrogen bond N7-H···O2 2.09 Å | 3.44
3: C1-O2-C3-C4 52°; C5-C6-N7-S8 154°; C6-N7-S8-O9 155°; N7-S8-C11-C12 -75°; O2 on C3 axial; C4 on C3 equatorial; N7 on C6 axial; hydrogen bond N7-H···O2 2.12 Å | 4.61
4: C1-O2-C3-C4 68°; C5-C6-N7-S8 72°; C6-N7-S8-O9 21°; N7-S8-C11-C12 -61°; O2 on C3 equatorial; C4 on C3 axial; N7 on C6 equatorial | 5.74
5: C1-O2-C3-C4 -54°; C5-C6-N7-S8 -49°; C6-N7-S8-O9 -159°; N7-S8-C11-C12 -134°; O2 on C3 equatorial; C4 on C3 axial; N7 on C6 equatorial | 5.75

## CO[C@]1(C)C[C@H](O)C[C@](S)(OC)C1

1: C1-O2-C3-C4 62°; C5-C6-O7-H23 -60°; C8-C9-S10-H26 -58°; C8-C9-O11-C12 -174°; O2 on C3 equatorial; C4 on C3 axial; O7 on C6 equatorial; S10 on C9 axial; O11 on C9 equatorial | 0.00
2: C1-O2-C3-C4 -58°; C5-C6-O7-H23 -58°; C8-C9-S10-H26 -59°; C8-C9-O11-C12 -174°; O2 on C3 equatorial; C4 on C3 axial; O7 on C6 equatorial; S10 on C9 axial; O11 on C9 equatorial | 0.06
3: C1-O2-C3-C4 -60°; C5-C6-O7-H23 174°; C8-C9-S10-H26 173°; C8-C9-O11-C12 53°; O2 on C3 equatorial; C4 on C3 axial; O7 on C6 equatorial; S10 on C9 axial; O11 on C9 equatorial | 0.47
4: C1-O2-C3-C4 -173°; C5-C6-O7-H23 63°; C8-C9-S10-H26 -59°; C8-C9-O11-C12 -174°; O2 on C3 equatorial; C4 on C3 axial; O7 on C6 equatorial; S10 on C9 axial; O11 on C9 equatorial | 0.89
5: C1-O2-C3-C4 -174°; C5-C6-O7-H23 173°; C8-C9-S10-H26 171°; C8-C9-O11-C12 53°; O2 on C3 equatorial; C4 on C3 axial; O7 on C6 equatorial; S10 on C9 axial; O11 on C9 equatorial | 1.39

## CO[C@]1(C)C[C@H](O)C[C@@](S)(OC)C1

1: C1-O2-C3-C4 -57°; C5-C6-O7-H23 -31°; C8-C9-S10-H26 -17°; C8-C9-O11-C12 -54°; O2 on C3 axial; C4 on C3 equatorial; O7 on C6 axial; S10 on C9 axial; O11 on C9 equatorial; hydrogen bond O7-H···O2 1.87 Å | 0.00
2: C1-O2-C3-C4 59°; C5-C6-O7-H23 -65°; C8-C9-S10-H26 -162°; C8-C9-O11-C12 -55°; O2 on C3 axial; C4 on C3 equatorial; O7 on C6 axial; S10 on C9 axial; O11 on C9 equatorial; hydrogen bond O7-H···O2 2.23 Å | 1.05
3: C1-O2-C3-C4 -58°; C5-C6-O7-H23 176°; C8-C9-S10-H26 57°; C8-C9-O11-C12 180°; O2 on C3 equatorial; C4 on C3 axial; O7 on C6 equatorial; S10 on C9 equatorial; O11 on C9 axial | 1.23
4: C1-O2-C3-C4 -58°; C5-C6-O7-H23 -33°; C8-C9-S10-H26 -11°; C8-C9-O11-C12 -179°; O2 on C3 axial; C4 on C3 equatorial; O7 on C6 axial; S10 on C9 axial; O11 on C9 equatorial; hydrogen bond O7-H···O2 1.89 Å | 1.41
5: C1-O2-C3-C4 59°; C5-C6-O7-H23 59°; C8-C9-S10-H26 36°; C8-C9-O11-C12 -59°; O2 on C3 equatorial; C4 on C3 axial; O7 on C6 equatorial; S10 on C9 equatorial; O11 on C9 axial | 2.10

## CO[C@]1(C)C[C@@H](O)C[C@](S)(OC)C1

1: C1-O2-C3-C4 70°; C5-C6-O7-H23 -176°; C8-C9-S10-H26 -59°; C8-C9-O11-C12 -172°; O2 on C3 axial; C4 on C3 equatorial; O7 on C6 equatorial; S10 on C9 equatorial; O11 on C9 axial | 0.00
2: C1-O2-C3-C4 70°; C5-C6-O7-H23 -175°; C8-C9-S10-H26 158°; C8-C9-O11-C12 -177°; O2 on C3 axial; C4 on C3 equatorial; O7 on C6 equatorial; S10 on C9 equatorial; O11 on C9 axial | 1.01
3: C1-O2-C3-C4 71°; C5-C6-O7-H23 63°; C8-C9-S10-H26 158°; C8-C9-O11-C12 -177°; O2 on C3 axial; C4 on C3 equatorial; O7 on C6 equatorial; S10 on C9 equatorial; O11 on C9 axial | 1.60
4: C1-O2-C3-C4 -43°; C5-C6-O7-H23 -68°; C8-C9-S10-H26 -57°; C8-C9-O11-C12 -176°; O2 on C3 axial; C4 on C3 equatorial; O7 on C6 equatorial; S10 on C9 equatorial; O11 on C9 axial | 1.62
5: C1-O2-C3-C4 -49°; C5-C6-O7-H23 -68°; C8-C9-S10-H26 162°; C8-C9-O11-C12 172°; O2 on C3 axial; C4 on C3 equatorial; O7 on C6 equatorial; S10 on C9 equatorial; O11 on C9 axial | 2.61

## CO[C@]1(C)C[C@@H](O)C[C@@](S)(OC)C1

1: C1-O2-C3-C4 -52°; C5-C6-O7-H23 -172°; C8-C9-S10-H26 76°; C8-C9-O11-C12 173°; O2 on C3 axial; C4 on C3 equatorial; O7 on C6 equatorial; S10 on C9 axial; O11 on C9 equatorial | 0.00
2: C1-O2-C3-C4 -54°; C5-C6-O7-H23 -174°; C8-C9-S10-H26 -68°; C8-C9-O11-C12 -54°; O2 on C3 axial; C4 on C3 equatorial; O7 on C6 equatorial; S10 on C9 axial; O11 on C9 equatorial | 0.58
3: C1-O2-C3-C4 -58°; C5-C6-O7-H23 -66°; C8-C9-S10-H26 44°; C8-C9-O11-C12 -61°; O2 on C3 axial; C4 on C3 equatorial; O7 on C6 equatorial; S10 on C9 axial; O11 on C9 equatorial | 1.19
4: C1-O2-C3-C4 69°; C5-C6-O7-H23 -173°; C8-C9-S10-H26 -143°; C8-C9-O11-C12 -58°; O2 on C3 axial; C4 on C3 equatorial; O7 on C6 equatorial; S10 on C9 axial; O11 on C9 equatorial | 1.40
5: C1-O2-C3-C4 -51°; C5-C6-O7-H23 -173°; C8-C9-S10-H26 -147°; C8-C9-O11-C12 -179°; O2 on C3 axial; C4 on C3 equatorial; O7 on C6 equatorial; S10 on C9 axial; O11 on C9 equatorial | 2.01